# Calculated reaction energies (isolated molecules, 298.15 K, ±0.7 kcal/mol)

reaction	heat of reaction (kcal/mol)	ΔG (kcal/mol)
CC(CCC(N)=O)[N+](=O)[O-] + chlorine (ClCl) ⇌ CC(C(Cl)CC(N)=O)[N+](=O)[O-] + hydrogen chloride (Cl)	-26.6	-26.0
CC(CCC(N)=O)[N+](=O)[O-] + chlorine (ClCl) ⇌ CC(CC(Cl)C(N)=O)[N+](=O)[O-] + hydrogen chloride (Cl)	-26.6	-26.2
Cc1ccc2c(F)c[nH]c2c1 + nitric acid (O[N+](=O)[O-]) ⇌ Cc1cc([N+](=O)[O-])c2c(F)c[nH]c2c1 + water (O)	-27.0	-25.6
Cc1ccc2c(F)c[nH]c2c1 + chlorine (ClCl) ⇌ Fc1c[nH]c2cc(CCl)ccc12 + hydrogen chloride (Cl)	-27.5	-26.6